Calculated bond lengths and angles of O=C/N=C\C=C/CC(=O)O (isolated molecules, atoms numbered as in the SMILES, hydrogens last):

bond,length (Å)
O1=C2,1.206
C2-N3,1.395
N3=C4,1.277
C4-C5,1.458
C5=C6,1.341
C6-C7,1.495
C7-C8,1.508
C8=O9,1.201
C8-O10,1.346

angle,value (degrees)
O1-C2-N3,124.8
C2-N3-C4,122.1
N3-C4-C5,126.0
C4-C5-C6,124.3
C5-C6-C7,126.5
C6-C7-C8,111.9
C7-C8-O9,126.0
C7-C8-O10,110.9
O9-C8-O10,123.1